**Electron affinities of radicals, computed (gas phase, 298.15 K, ±0.5 kcal/mol)**

{"radical": "C=CC1COC[C]1C#N", "anion": "C=CC1COC[C-]1C#N", "electron_affinity_kcal_per_mol": 39.4}